# Proton affinities of COOC(C)CC(=O)O (calculated, isolated molecules, 298.15 K, machine-learned potential, ±2 kJ/mol)

ion formed	atom	proton affinity (kJ/mol)
COOC(C)CC(O)=[OH+]	O	867